Bonds broken and formed (computed, gas phase, 298.15 K, bond dissociation enthalpies in kJ/mol, ±2 kJ/mol)

O=[N+]([O-])c1ccnc(-c2ccccc2)n1 + Cl (hydrogen chloride) -> Clc1ccnc(-c2ccccc2)n1 + O=[NH+][O-]; broken C-N in O=[N+]([O-])c1ccnc(-c2ccccc2)n1 267, Cl-H in Cl (hydrogen chloride) 431; formed C-Cl in Clc1ccnc(-c2ccccc2)n1 384, N-H in O=[NH+][O-] 294; ΔH 698 - 678 = 20 kJ/mol

O=[N+]([O-])c1ccnc(Br)n1 + F (hydrogen fluoride) -> O=[N+]([O-])c1ccnc(F)n1 + Br (hydrogen bromide); broken C-Br in O=[N+]([O-])c1ccnc(Br)n1 325, F-H in F (hydrogen fluoride) 570; formed C-F in O=[N+]([O-])c1ccnc(F)n1 541, Br-H in Br (hydrogen bromide) 365; ΔH 895 - 906 = -11 kJ/mol

O=[N+]([O-])c1ccnc(C2CC2)n1 + O (water) -> OC1CC1 (hydroxycyclopropane) + O=[N+]([O-])c1ccncn1; broken C-C in O=[N+]([O-])c1ccnc(C2CC2)n1 487, O-H in O (water) 496; formed C-O in OC1CC1 (hydroxycyclopropane) 430, C-H in O=[N+]([O-])c1ccncn1 462; ΔH 983 - 892 = 91 kJ/mol